Calculated bond lengths and angles (isolated molecules, atoms numbered as in the SMILES, hydrogens last)

**N#C[C@@]1(Cl)CC[C@H](N)[C@@H](C(=O)c2ccc(CCCO)cc2)CS1**

| bond | length (Å) |
| --- | --- |
| N1#C2 | 1.157 |
| C2-C3 | 1.467 |
| C3-Cl4 | 1.793 |
| C3-C5 | 1.534 |
| C5-C6 | 1.532 |
| C6-C7 | 1.527 |
| C7-N8 | 1.464 |
| C7-C9 | 1.526 |
| C9-C10 | 1.528 |
| C10=O11 | 1.216 |
| C10-C12 | 1.492 |
| C12:C13 | 1.396 |
| C13:C14 | 1.390 |
| C14:C15 | 1.394 |
| C15-C16 | 1.503 |
| C16-C17 | 1.533 |
| C17-C18 | 1.519 |
| C18-O19 | 1.422 |
| C15:C20 | 1.398 |
| C20:C21 | 1.385 |
| C9-C22 | 1.537 |
| C22-S23 | 1.808 |
| S23-C3 | 1.822 |
| C21:C12 | 1.397 |
| C5-H24 | 1.090 |
| C5-H25 | 1.089 |
| C6-H26 | 1.091 |
| C6-H27 | 1.091 |
| C7-H28 | 1.095 |
| N8-H29 | 1.013 |
| N8-H30 | 1.012 |
| C9-H31 | 1.092 |
| C13-H32 | 1.082 |
| C14-H33 | 1.082 |
| C16-H34 | 1.089 |
| C16-H35 | 1.091 |
| C17-H36 | 1.093 |
| C17-H37 | 1.093 |
| C18-H38 | 1.093 |
| C18-H39 | 1.089 |
| O19-H40 | 0.959 |
| C20-H41 | 1.083 |
| C21-H42 | 1.081 |
| C22-H43 | 1.090 |
| C22-H44 | 1.090 |

| angle | value (degrees) |
| --- | --- |
| N1-C2-C3 | 176.7 |
| C2-C3-Cl4 | 107.3 |
| C2-C3-C5 | 110.3 |
| C2-C3-S23 | 109.4 |
| Cl4-C3-C5 | 108.8 |
| Cl4-C3-S23 | 103.9 |
| C5-C3-S23 | 116.6 |
| C3-C5-C6 | 113.9 |
| C5-C6-C7 | 116.2 |
| C6-C7-N8 | 108.7 |
| C6-C7-C9 | 113.6 |
| N8-C7-C9 | 107.5 |
| C7-C9-C10 | 110.9 |
| C7-C9-C22 | 113.2 |

**N#C[C@@]1(Cl)CC[C@@H]2CCC[C@@H]2S1**

| bond | length (Å) |
| --- | --- |
| N1#C2 | 1.157 |
| C2-C3 | 1.464 |
| C3-Cl4 | 1.797 |
| C3-C5 | 1.538 |
| C5-C6 | 1.522 |
| C6-C7 | 1.525 |
| C7-C8 | 1.526 |
| C8-C9 | 1.525 |
| C9-C10 | 1.534 |
| C10-C11 | 1.548 |
| C11-S12 | 1.812 |
| S12-C3 | 1.824 |
| C11-C7 | 1.548 |
| C5-H13 | 1.092 |
| C5-H14 | 1.089 |
| C6-H15 | 1.092 |
| C6-H16 | 1.090 |
| C7-H17 | 1.096 |
| C8-H18 | 1.089 |
| C8-H19 | 1.093 |
| C9-H20 | 1.092 |
| C9-H21 | 1.088 |
| C10-H22 | 1.087 |
| C10-H23 | 1.092 |
| C11-H24 | 1.089 |

| angle | value (degrees) |
| --- | --- |
| N1-C2-C3 | 176.7 |
| C2-C3-Cl4 | 107.2 |
| C2-C3-C5 | 110.1 |
| C2-C3-S12 | 110.8 |
| Cl4-C3-C5 | 109.8 |
| Cl4-C3-S12 | 106.2 |
| C5-C3-S12 | 112.7 |
| C3-C5-C6 | 111.6 |
| C5-C6-C7 | 110.1 |
| C6-C7-C8 | 115.8 |
| C6-C7-C11 | 113.8 |
| C8-C7-C11 | 104.1 |
| C7-C8-C9 | 102.9 |
| C8-C9-C10 | 103.2 |

**N#C[C@@]1(Cl)CC[C@@H]2CCC[C@H]2S1**

| bond | length (Å) |
| --- | --- |
| N1#C2 | 1.156 |
| C2-C3 | 1.463 |
| C3-Cl4 | 1.811 |
| C3-C5 | 1.536 |
| C5-C6 | 1.526 |
| C6-C7 | 1.516 |
| C7-C8 | 1.528 |
| C8-C9 | 1.548 |
| C9-C10 | 1.549 |
| C10-C11 | 1.525 |
| C11-S12 | 1.800 |
| S12-C3 | 1.814 |
| C11-C7 | 1.522 |
| C5-H13 | 1.092 |
| C5-H14 | 1.090 |
| C6-H15 | 1.093 |
| C6-H16 | 1.091 |
| C7-H17 | 1.096 |
| C8-H18 | 1.089 |
| C8-H19 | 1.092 |
| C9-H20 | 1.088 |
| C9-H21 | 1.088 |
| C10-H22 | 1.088 |
| C10-H23 | 1.091 |
| C11-H24 | 1.094 |

| angle | value (degrees) |
| --- | --- |
| N1-C2-C3 | 178.1 |
| C2-C3-Cl4 | 106.8 |
| C2-C3-C5 | 109.7 |
| C2-C3-S12 | 106.3 |
| Cl4-C3-C5 | 108.8 |
| Cl4-C3-S12 | 111.3 |
| C5-C3-S12 | 113.6 |
| C3-C5-C6 | 114.0 |
| C5-C6-C7 | 111.5 |
| C6-C7-C8 | 117.0 |
| C6-C7-C11 | 112.5 |
| C8-C7-C11 | 101.3 |
| C7-C8-C9 | 104.6 |
| C8-C9-C10 | 106.1 |

**N#C[C@@]1(Cl)CC[C@H]2CCC[C@H]2S1**

| bond | length (Å) |
| --- | --- |
| N1#C2 | 1.157 |
| C2-C3 | 1.463 |
| C3-Cl4 | 1.810 |
| C3-C5 | 1.531 |
| C5-C6 | 1.523 |
| C6-C7 | 1.524 |
| C7-C8 | 1.534 |
| C8-C9 | 1.545 |
| C9-C10 | 1.544 |
| C10-C11 | 1.529 |
| C11-S12 | 1.816 |
| S12-C3 | 1.807 |
| C11-C7 | 1.529 |
| C5-H13 | 1.091 |
| C5-H14 | 1.090 |
| C6-H15 | 1.091 |
| C6-H16 | 1.091 |
| C7-H17 | 1.095 |
| C8-H18 | 1.089 |
| C8-H19 | 1.089 |
| C9-H20 | 1.088 |
| C9-H21 | 1.088 |
| C10-H22 | 1.090 |
| C10-H23 | 1.091 |
| C11-H24 | 1.089 |

| angle | value (degrees) |
| --- | --- |
| N1-C2-C3 | 178.0 |
| C2-C3-Cl4 | 107.0 |
| C2-C3-C5 | 110.1 |
| C2-C3-S12 | 106.4 |
| Cl4-C3-C5 | 109.2 |
| Cl4-C3-S12 | 111.6 |
| C5-C3-S12 | 112.3 |
| C3-C5-C6 | 113.2 |
| C5-C6-C7 | 114.6 |
| C6-C7-C8 | 116.1 |
| C6-C7-C11 | 115.5 |
| C8-C7-C11 | 103.9 |
| C7-C8-C9 | 105.5 |
| C8-C9-C10 | 106.0 |

**N#C[C@@]1(Cl)CCN[C@@H]2CCC[C@@H]([C@H](O)c3c[nH]cn3)[C@@H]21**

| bond | length (Å) |
| --- | --- |
| N1#C2 | 1.157 |
| C2-C3 | 1.470 |
| C3-Cl4 | 1.809 |
| C3-C5 | 1.531 |
| C5-C6 | 1.522 |
| C6-N7 | 1.455 |
| N7-C8 | 1.463 |
| C8-C9 | 1.523 |
| C9-C10 | 1.524 |
| C10-C11 | 1.524 |
| C11-C12 | 1.534 |
| C12-C13 | 1.538 |
| C13-O14 | 1.425 |
| C13-C15 | 1.496 |
| C15:C16 | 1.369 |
| C16:N17 | 1.371 |
| N17:C18 | 1.357 |
| C18:N19 | 1.313 |
| C12-C20 | 1.543 |
| C20-C3 | 1.542 |
| C20-C8 | 1.546 |
| N19:C15 | 1.380 |
| C5-H21 | 1.093 |
| C5-H22 | 1.090 |
| C6-H23 | 1.091 |
| C6-H24 | 1.089 |
| N7-H25 | 1.013 |
| C8-H26 | 1.094 |
| C9-H27 | 1.091 |
| C9-H28 | 1.090 |
| C10-H29 | 1.094 |
| C10-H30 | 1.091 |
| C11-H31 | 1.089 |
| C11-H32 | 1.088 |
| C12-H33 | 1.095 |
| C13-H34 | 1.095 |
| O14-H35 | 0.959 |
| C16-H36 | 1.074 |
| N17-H37 | 1.003 |
| C18-H38 | 1.076 |
| C20-H39 | 1.096 |

| angle | value (degrees) |
| --- | --- |
| N1-C2-C3 | 176.8 |
| C2-C3-Cl4 | 105.7 |
| C2-C3-C5 | 109.4 |
| C2-C3-C20 | 108.5 |
| Cl4-C3-C5 | 107.9 |
| Cl4-C3-C20 | 114.3 |
| C5-C3-C20 | 110.9 |
| C3-C5-C6 | 110.5 |
| C5-C6-N7 | 112.9 |
| C6-N7-C8 | 113.6 |
| N7-C8-C9 | 111.6 |
| N7-C8-C20 | 113.8 |
| C9-C8-C20 | 113.6 |
| C8-C9-C10 | 109.7 |

**N#C[C@@]1(Cl)CCN[C@@H]2CCC[C@H]([C@H](O)c3c[nH]cn3)[C@H]21**

| bond | length (Å) |
| --- | --- |
| N1#C2 | 1.157 |
| C2-C3 | 1.468 |
| C3-Cl4 | 1.812 |
| C3-C5 | 1.534 |
| C5-C6 | 1.513 |
| C6-N7 | 1.452 |
| N7-C8 | 1.456 |
| C8-C9 | 1.519 |
| C9-C10 | 1.517 |
| C10-C11 | 1.518 |
| C11-C12 | 1.530 |
| C12-C13 | 1.546 |
| C13-O14 | 1.416 |
| C13-C15 | 1.506 |
| C15:C16 | 1.369 |
| C16:N17 | 1.377 |
| N17:C18 | 1.354 |
| C18:N19 | 1.311 |
| C12-C20 | 1.545 |
| C20-C3 | 1.550 |
| C20-C8 | 1.550 |
| N19:C15 | 1.379 |
| C5-H21 | 1.089 |
| C5-H22 | 1.090 |
| C6-H23 | 1.089 |
| C6-H24 | 1.100 |
| N7-H25 | 1.012 |
| C8-H26 | 1.104 |
| C9-H27 | 1.093 |
| C9-H28 | 1.093 |
| C10-H29 | 1.091 |
| C10-H30 | 1.093 |
| C11-H31 | 1.089 |
| C11-H32 | 1.095 |
| C12-H33 | 1.096 |
| C13-H34 | 1.086 |
| O14-H35 | 0.966 |
| C16-H36 | 1.073 |
| N17-H37 | 1.003 |
| C18-H38 | 1.076 |
| C20-H39 | 1.095 |

| angle | value (degrees) |
| --- | --- |
| N1-C2-C3 | 177.1 |
| C2-C3-Cl4 | 106.7 |
| C2-C3-C5 | 109.7 |
| C2-C3-C20 | 110.4 |
| Cl4-C3-C5 | 104.5 |
| Cl4-C3-C20 | 112.8 |
| C5-C3-C20 | 112.4 |
| C3-C5-C6 | 111.5 |
| C5-C6-N7 | 107.2 |
| C6-N7-C8 | 111.5 |
| N7-C8-C9 | 108.6 |
| N7-C8-C20 | 110.9 |
| C9-C8-C20 | 111.8 |
| C8-C9-C10 | 111.4 |